Computed reaction enthalpies from bond strengths (isolated molecules, 298.15 K, bond dissociation enthalpies in kJ/mol, ±2 kJ/mol):

C#Cc1ccncc1C + ClCl (chlorine) -> Cc1cnccc1Cl + C#CCl (chloroacetylene)
Broken: C-C in C#Cc1ccncc1C 582.2, Cl-Cl in ClCl (chlorine) 242.0
Formed: C-Cl in Cc1cnccc1Cl 405.0, C-Cl in C#CCl (chloroacetylene) 458.6
ΔH = 824.2 - 863.6 = -39.4 kJ/mol